## Computed conformers (gas phase, atoms numbered as in the SMILES, hydrogens last, ±0.1 kcal/mol)

### c1cc2c(cc1NC[C@@H]1CCC[C@@H]3CSC[C@@H]31)CCCC2

conformer: shape, ΔE (kcal/mol)
- 1: C5-C6-N7-C8 19°; C6-N7-C8-C9 176°; N7-C8-C9-C10 -177°; C8 on C9 equatorial; C14 on C13 equatorial; C16 on C17 axial, 0.00
- 2: C5-C6-N7-C8 17°; C6-N7-C8-C9 179°; N7-C8-C9-C10 -179°; C8 on C9 equatorial; C14 on C13 equatorial; C16 on C17 axial, 0.03
- 3: C5-C6-N7-C8 -12°; C6-N7-C8-C9 85°; N7-C8-C9-C10 -178°; C8 on C9 equatorial; C14 on C13 equatorial; C16 on C17 axial, 0.18
- 4: C5-C6-N7-C8 -164°; C6-N7-C8-C9 178°; N7-C8-C9-C10 -178°; C8 on C9 equatorial; C14 on C13 equatorial; C16 on C17 axial, 0.20
- 5: C5-C6-N7-C8 163°; C6-N7-C8-C9 -177°; N7-C8-C9-C10 -65°; C8 on C9 equatorial; C14 on C13 equatorial; C16 on C17 axial, 0.66

### c1cc2c(cc1NC[C@@H]1CCC[C@@H]3CSC[C@H]31)CCCC2

- 1: C5-C6-N7-C8 17°; C6-N7-C8-C9 175°; N7-C8-C9-C10 -65°; C8 on C9 equatorial; C14 on C13 equatorial; C16 on C17 equatorial, 0.00
- 2: C5-C6-N7-C8 17°; C6-N7-C8-C9 178°; N7-C8-C9-C10 63°; C8 on C9 equatorial; C14 on C13 equatorial; C16 on C17 equatorial, 0.01
- 3: C5-C6-N7-C8 165°; C6-N7-C8-C9 -178°; N7-C8-C9-C10 69°; C8 on C9 equatorial; C14 on C13 equatorial; C16 on C17 equatorial, 0.03
- 4: C5-C6-N7-C8 101°; C6-N7-C8-C9 84°; N7-C8-C9-C10 -168°; C8 on C9 equatorial; C14 on C13 equatorial; C16 on C17 equatorial, 3.48